## Vibrations (computed, gas phase, harmonic)

### O=[N+]([O-])c1ccc(CBCF)cc1, C8H9BFNO2

Frequencies (harmonic, cm-1): 32, 49, 64, 78, 117, 157, 199, 240, 298, 362, 371, 418, 494, 529, 535, 596, 627, 640, 702, 758, 776, 792, 851, 862, 868, 872, 940, 986, 1000, 1010, 1036, 1067, 1101, 1134, 1136, 1186, 1200, 1206, 1260, 1265, 1333, 1346, 1364, 1386, 1444, 1447, 1481, 1530, 1584, 1643, 1652, 2624, 3020, 3063, 3078, 3144, 3189, 3200, 3236, 3236
Zero-point energy: 430 kJ/mol
Entropy at 298.15 K (vibrations below 60 cm^-1 counted as 60): 461.3 J/(mol K)
Rotational constants (GHz): 1.853, 0.389, 0.346

### CC(=O)C[C@@H](Br)C#N, C5H6BrNO

Frequencies (harmonic, cm-1): 43, 67, 122, 137, 139, 265, 284, 364, 435, 471, 532, 591, 648, 828, 875, 948, 1006, 1052, 1100, 1176, 1201, 1265, 1288, 1388, 1409, 1457, 1473, 1485, 1784, 2293, 3035, 3044, 3107, 3114, 3132, 3169
Zero-point energy: 268 kJ/mol
Entropy at 298.15 K (vibrations below 60 cm^-1 counted as 60): 405.5 J/(mol K)
Rotational constants (GHz): 1.789, 0.973, 0.713

### CN[C@@H]1CCCC[C@@H]2C[C@@H](OC(F)(F)F)CC[C@@H]21, C13H22F3NO

Frequencies (harmonic, cm-1): 21, 46, 73, 92, 106, 120, 154, 176, 199, 208, 242, 246, 285, 294, 322, 341, 354, 378, 430, 438, 449, 467, 497, 528, 543, 604, 621, 629, 684, 690, 750, 790, 810, 832, 849, 854, 886, 915, 940, 946, 963, 989, 1008, 1026, 1048, 1058, 1074, 1089, 1092, 1110, 1126, 1136, 1146, 1152, 1171, 1186, 1197, 1209, 1219, 1230, 1248, 1260, 1270, 1285, 1291, 1303, 1320, 1333, 1341, 1348, 1348, 1356, 1371, 1384, 1393, 1394, 1403, 1409, 1420, 1426, 1430, 1460, 1484, 1491, 1493, 1496, 1500, 1507, 1509, 1513, 1520, 1531, 2891, 2964, 2994, 3013, 3023, 3026, 3030, 3036, 3038, 3041, 3050, 3061, 3070, 3071, 3074, 3078, 3090, 3094, 3107, 3112, 3122, 3530
Zero-point energy: 918 kJ/mol
Entropy at 298.15 K (vibrations below 60 cm^-1 counted as 60): 545.0 J/(mol K)
Rotational constants (GHz): 0.762, 0.213, 0.182